Conformers, calculated (isolated molecules, atoms numbered as in the SMILES, hydrogens last, from a machine-learned potential, ±0.004 eV)

CP(C)C[C@](O)(C#N)C1CCC1:

{"conformer": "1", "shape": "C1-P2-C4-C5 -160°; P2-C4-C5-O6 57°; C4-C5-O6-H21 -49°; C4-C5-C9-C10 173°", "relative_energy_ev": 0.000}
{"conformer": "2", "shape": "C1-P2-C4-C5 -161°; P2-C4-C5-O6 55°; C4-C5-O6-H21 -47°; C4-C5-C9-C10 -67°", "relative_energy_ev": 0.000}
{"conformer": "3", "shape": "C1-P2-C4-C5 91°; P2-C4-C5-O6 -58°; C4-C5-O6-H21 175°; C4-C5-C9-C10 173°", "relative_energy_ev": 0.053}
{"conformer": "4", "shape": "C1-P2-C4-C5 -100°; P2-C4-C5-O6 -59°; C4-C5-O6-H21 51°; C4-C5-C9-C10 65°", "relative_energy_ev": 0.086}
{"conformer": "5", "shape": "C1-P2-C4-C5 -176°; P2-C4-C5-O6 -62°; C4-C5-O6-H21 -61°; C4-C5-C9-C10 168°", "relative_energy_ev": 0.096}

C=C[C@H]([SiH3])N/C=C/OC:

{"conformer": "1", "shape": "C1-C2-C3-Si4 -93°; C2-C3-N5-C6 -64°; C3-N5-C6-C7 -11°; C6-C7-O8-C9 -2°", "relative_energy_ev": 0.000}
{"conformer": "2", "shape": "C1-C2-C3-Si4 -110°; C2-C3-N5-C6 -60°; C3-N5-C6-C7 128°; C6-C7-O8-C9 4°", "relative_energy_ev": 0.010}
{"conformer": "3", "shape": "C1-C2-C3-Si4 -104°; C2-C3-N5-C6 70°; C3-N5-C6-C7 -119°; C6-C7-O8-C9 -4°", "relative_energy_ev": 0.014}
{"conformer": "4", "shape": "C1-C2-C3-Si4 -94°; C2-C3-N5-C6 -62°; C3-N5-C6-C7 -14°; C6-C7-O8-C9 -140°", "relative_energy_ev": 0.027}
{"conformer": "5", "shape": "C1-C2-C3-Si4 -104°; C2-C3-N5-C6 -66°; C3-N5-C6-C7 -135°; C6-C7-O8-C9 -143°", "relative_energy_ev": 0.036}

C=C[C@H]([SiH3])N/C=C\OC:

{"conformer": "1", "shape": "C1-C2-C3-Si4 111°; C2-C3-N5-C6 -68°; C3-N5-C6-C7 143°; C6-C7-O8-C9 167°", "relative_energy_ev": 0.000}
{"conformer": "2", "shape": "C1-C2-C3-Si4 -106°; C2-C3-N5-C6 -65°; C3-N5-C6-C7 -146°; C6-C7-O8-C9 -158°", "relative_energy_ev": 0.028}
{"conformer": "3", "shape": "C1-C2-C3-Si4 105°; C2-C3-N5-C6 -72°; C3-N5-C6-C7 -146°; C6-C7-O8-C9 -158°", "relative_energy_ev": 0.038}
{"conformer": "4", "shape": "C1-C2-C3-Si4 -107°; C2-C3-N5-C6 -59°; C3-N5-C6-C7 -32°; C6-C7-O8-C9 149°", "relative_energy_ev": 0.110}
{"conformer": "5", "shape": "C1-C2-C3-Si4 -7°; C2-C3-N5-C6 69°; C3-N5-C6-C7 146°; C6-C7-O8-C9 153°", "relative_energy_ev": 0.126}

CS(=O)(=O)c1c(C(=O)O)nsc1S(N)(=O)=O:

{"conformer": "1", "shape": "C1-S2-C5-C6 93°; C5-C6-C7-O8 -49°; C6-C7-O9-H20 178°; S11-C12-S13-N14 116°; C12-S13-N14-H21 61°; hydrogen bond N14-H···O3 1.97 Å", "relative_energy_ev": 0.000}
{"conformer": "2", "shape": "C1-S2-C5-C6 -98°; C5-C6-C7-O8 -121°; C6-C7-O9-H20 -178°; S11-C12-S13-N14 -115°; C12-S13-N14-H21 -61°; hydrogen bond N14-H···O4 1.98 Å", "relative_energy_ev": 0.049}
{"conformer": "3", "shape": "C1-S2-C5-C6 -84°; C5-C6-C7-O8 19°; C6-C7-O9-H20 -3°; S11-C12-S13-N14 -118°; C12-S13-N14-H21 74°; hydrogen bond O9-H···N10 2.13 Å; hydrogen bond N14-H···O4 1.95 Å", "relative_energy_ev": 0.050}
{"conformer": "4", "shape": "C1-S2-C5-C6 -91°; C5-C6-C7-O8 48°; C6-C7-O9-H20 -178°; S11-C12-S13-N14 -113°; C12-S13-N14-H21 -85°; hydrogen bond N14-H···O3 2.09 Å", "relative_energy_ev": 0.075}
{"conformer": "5", "shape": "C1-S2-C5-C6 -84°; C5-C6-C7-O8 19°; C6-C7-O9-H20 -3°; S11-C12-S13-N14 -114°; C12-S13-N14-H21 132°; hydrogen bond O9-H···N10 2.13 Å; hydrogen bond N14-H···O4 2.08 Å", "relative_energy_ev": 0.117}